Relaxed molecules: calculated positions (Å); atoms in no particular order

Positions:
O1 -1.339 -2.588 2.909
C2 1.746 1.818 -0.437
C3 -0.406 -0.074 -0.916
C4 -1.724 -1.385 0.975
O5 0.218 -1.205 2.296
H6 2.631 1.288 -0.801
H7 1.346 1.288 0.430
H8 1.197 0.079 -2.261
H9 -0.295 0.872 -2.787
H10 -2.528 -0.791 1.404
O11 0.776 1.936 -1.461
H12 2.023 2.827 -0.151
N13 -0.855 -1.758 2.157
H14 -2.138 -2.323 0.618
C15 0.345 0.682 -1.927
C16 -0.997 -0.667 -0.050

Bonds of each atom but hydrogen, with their lengths:
O1: N13 1.220
C2: H6 1.094, H7 1.092, O11 1.415, H12 1.085
C3: C15 1.469, C16 1.205
C4: H10 1.088, N13 1.514, H14 1.086, C16 1.447
O5: N13 1.215
O11: C2 1.415, C15 1.406
N13: O1 1.220, C4 1.514, O5 1.215
C15: C3 1.469, H8 1.096, H9 1.089, O11 1.406
C16: C3 1.205, C4 1.447

Double bond: O5=N13
Triple bond: C3#C16

SMILES: COCC#CC[N+](=O)[O-]

Atoms in the order of the SMILES: C2, O11, C15, C3, C16, C4, N13, O5, O1


Positions:
H1 1.284 1.390 -1.404
C2 -1.795 0.840 1.344
C3 -0.178 -0.002 -0.573
H4 -2.000 1.714 1.965
H5 1.354 -3.487 1.747
O6 0.436 -1.908 0.770
H7 3.537 -2.805 0.258
C8 1.508 -2.713 1.020
H9 -1.686 2.104 -1.141
N10 -3.922 0.314 -0.091
C11 0.831 -1.001 -0.171
H12 -0.337 3.100 -0.554
H13 -1.079 -0.497 -0.945
H14 2.695 -0.658 -1.231
H15 0.270 1.326 1.081
C16 -2.996 0.542 0.563
H17 -1.600 -0.002 2.009
C18 -0.587 1.089 0.450
C19 -0.678 2.084 -0.726
C20 0.234 1.132 -1.534
C21 2.567 -2.341 0.265
H22 0.020 0.994 -2.590
C23 2.127 -1.219 -0.512

Bonds of each atom but hydrogen, with their lengths:
C2: H4 1.092, C16 1.463, H17 1.091, C18 1.523
C3: C11 1.476, H13 1.093, C18 1.551, C20 1.542
O6: C8 1.364, C11 1.365
C8: H5 1.073, O6 1.364, C21 1.353
N10: C16 1.156
C11: C3 1.476, O6 1.365, C23 1.358
C16: C2 1.463, N10 1.156
C18: C2 1.523, C3 1.551, H15 1.090, C19 1.543
C19: H9 1.090, H12 1.085, C18 1.543, C20 1.546
C20: H1 1.089, C3 1.542, C19 1.546, H22 1.086
C21: H7 1.075, C8 1.353, C23 1.434
C23: C11 1.358, H14 1.074, C21 1.434

Triple bond: N10#C16
Aromatic bonds: O6:C8, O6:C11, C8:C21, C11:C23, C21:C23

SMILES: N#CC[C@@H]1CC[C@H]1c1ccco1

Atoms in the order of the SMILES: N10, C16, C2, C18, C19, C20, C3, C11, C23, C21, C8, O6